## Tautomeric equilibria, calculated (gas phase, 298.15 K, from a machine-learned potential, ±1.4 kJ/mol)

tautomer A,tautomer B,ΔH (A to B) (kJ/mol),ΔG (A to B) (kJ/mol),B at equilibrium (%)
Nc1cc(Br)n[nH]1,N=c1cc(Br)[nH][nH]1,81.9,84.7,<1
Nc1cc(Br)n[nH]1,Nc1cc(Br)[nH]n1,-6.0,-4.9,88
Nc1cc(Br)n[nH]1,NC1=NN=C(Br)C1,47.9,48.9,<1
Nc1cc(Br)n[nH]1,N=C1CC(Br)=NN1,51.4,52.6,<1
Nc1cc(F)n[nH]1,N=C1CC(F)=NN1,50.9,52.7,<1
Nc1cc(F)n[nH]1,N=c1cc(F)[nH][nH]1,83.1,86.3,<1
Nc1cc(F)n[nH]1,Nc1cc(F)[nH]n1,4.5,5.7,9
Nc1cc(F)n[nH]1,NC1=NN=C(F)C1,47.4,48.9,<1
Nc1cc(S)n[nH]1,N=C1CC(S)=NN1,46.9,49.4,<1
Nc1cc(S)n[nH]1,NC1=NNC(=S)C1,3.9,7.6,5
Nc1cc(S)n[nH]1,N=C1CC(=S)NN1,58.0,62.0,<1
Nc1cc(S)n[nH]1,NC1=NN=C(S)C1,42.1,44.6,<1
O=Cc1cc(F)[nH]n1,O=Cc1cc(F)n[nH]1,-14.3,-13.9,>99
O=Cc1cc(F)[nH]n1,OC=C1C=C(F)N=N1,83.9,85.1,<1
O=Cc1cc(F)[nH]n1,O=CC1C=C(F)N=N1,121.2,119.2,<1